## Computed bond lengths and angles (isolated molecules, atoms numbered as in the SMILES, hydrogens last)

### CCN(Oc1ccccc1)C(=O)O

bond	length (Å)
C1-C2	1.518
C2-N3	1.456
N3-O4	1.397
O4-C5	1.383
C5:C6	1.391
C6:C7	1.387
C7:C8	1.393
C8:C9	1.388
C9:C10	1.394
N3-C11	1.373
C11=O12	1.208
C11-O13	1.342
C10:C5	1.386

angle	value (degrees)
C1-C2-N3	113.2
C2-N3-O4	112.4
C2-N3-C11	119.2
O4-N3-C11	114.9
N3-O4-C5	113.1
O4-C5-C6	114.4
O4-C5-C10	124.2
C6-C5-C10	121.3
C5-C6-C7	119.2
C6-C7-C8	120.5
C7-C8-C9	119.4
C8-C9-C10	120.9
C9-C10-C5	118.6
N3-C11-O12	123.2

### C=C[C@H](O/C=C\[N+](=O)[O-])P(C)C

bond	length (Å)
C1=C2	1.332
C2-C3	1.495
C3-O4	1.437
O4-C5	1.328
C5=C6	1.341
C6-N7	1.435
N7=O8	1.228
N7-O9	1.225
C3-P10	1.864
P10-C11	1.834
P10-C12	1.832

angle	value (degrees)
C1-C2-C3	124.7
C2-C3-O4	111.7
C2-C3-P10	110.7
O4-C3-P10	109.5
C3-O4-C5	115.4
O4-C5-C6	125.7
C5-C6-N7	124.7
C6-N7-O8	115.9
C6-N7-O9	119.3
O8-N7-O9	124.8
C3-P10-C11	98.6
C3-P10-C12	99.0
C11-P10-C12	99.8

### CC(=O)O[C@H]1COC(=O)[C@@H]1Cl

bond	length (Å)
C1-C2	1.496
C2=O3	1.202
C2-O4	1.357
O4-C5	1.432
C5-C6	1.522
C6-O7	1.438
O7-C8	1.352
C8=O9	1.191
C8-C10	1.527
C10-Cl11	1.778
C10-C5	1.513

angle	value (degrees)
C1-C2-O3	126.5
C1-C2-O4	110.9
O3-C2-O4	122.6
C2-O4-C5	114.8
O4-C5-C6	110.9
O4-C5-C10	105.0
C6-C5-C10	101.8
C5-C6-O7	105.3
C6-O7-C8	110.9
O7-C8-O9	123.8
O7-C8-C10	108.6
O9-C8-C10	127.6
C8-C10-Cl11	108.0
C8-C10-C5	102.9

### C[C@H]1C[C@H](Cc2cscc2NC(=O)[C@@H]2CC[C@H](CCO)CC2)S1

bond	length (Å)
C1-C2	1.513
C2-C3	1.538
C3-C4	1.537
C4-C5	1.518
C5-C6	1.501
C6:C7	1.367
C7:S8	1.706
S8:C9	1.710
C9:C10	1.370
C10-N11	1.401
N11-C12	1.371
C12=O13	1.218
C12-C14	1.522
C14-C15	1.537
C15-C16	1.524
C16-C17	1.526
C17-C18	1.526
C18-C19	1.513
C19-O20	1.425
C17-C21	1.527
C21-C22	1.527
C4-S23	1.845
S23-C2	1.845
C10:C6	1.435
C22-C14	1.529

angle	value (degrees)
C1-C2-C3	114.6
C1-C2-S23	112.9
C3-C2-S23	90.9
C2-C3-C4	97.1
C3-C4-C5	116.2
C3-C4-S23	90.9
C5-C4-S23	116.4
C4-C5-C6	114.5
C5-C6-C7	123.8
C5-C6-C10	125.0
C7-C6-C10	111.2
C6-C7-S8	112.5
C7-S8-C9	92.3
S8-C9-C10	111.2

### C[C@H]1C[C@H](Cc2cscc2NC(=O)[C@@H]2CC[C@@H](CCO)CC2)S1

bond	length (Å)
C1-C2	1.509
C2-C3	1.537
C3-C4	1.537
C4-C5	1.527
C5-C6	1.499
C6:C7	1.366
C7:S8	1.708
S8:C9	1.711
C9:C10	1.369
C10-N11	1.401
N11-C12	1.368
C12=O13	1.217
C12-C14	1.515
C14-C15	1.530
C15-C16	1.524
C16-C17	1.528
C17-C18	1.526
C18-C19	1.518
C19-O20	1.420
C17-C21	1.527
C21-C22	1.523
C4-S23	1.840
S23-C2	1.845
C10:C6	1.434
C22-C14	1.529

angle	value (degrees)
C1-C2-C3	117.3
C1-C2-S23	115.9
C3-C2-S23	90.7
C2-C3-C4	96.6
C3-C4-C5	114.4
C3-C4-S23	90.9
C5-C4-S23	112.7
C4-C5-C6	111.9
C5-C6-C7	124.8
C5-C6-C10	124.1
C7-C6-C10	111.1
C6-C7-S8	112.5
C7-S8-C9	92.3
S8-C9-C10	110.9

### O=C(/C=C/C1CC1)OC[C@H]1CO1

bond	length (Å)
O1=C2	1.208
C2-C3	1.474
C3=C4	1.336
C4-C5	1.473
C5-C6	1.517
C6-C7	1.498
C2-O8	1.349
O8-C9	1.434
C9-C10	1.495
C10-C11	1.461
C11-O12	1.428
C7-C5	1.500
O12-C10	1.429

angle	value (degrees)
O1-C2-C3	126.1
O1-C2-O8	123.3
C3-C2-O8	110.6
C2-C3-C4	119.9
C3-C4-C5	126.2
C4-C5-C6	118.6
C4-C5-C7	122.1
C6-C5-C7	59.6
C5-C6-C7	59.7
C6-C7-C5	60.8
C2-O8-C9	115.1
O8-C9-C10	111.5
C9-C10-C11	119.8
C9-C10-O12	115.7